Conformers (calculated, gas phase, atoms numbered as in the SMILES, hydrogens last, ±0.004 eV)

**CC(C)(C(F)F)[C@]12CC[C@@H](N)O[C@H]1[C@H](F)[C@H](C=O)N2**

conformer	shape	ΔE (eV)
1	C1-C2-C4-F5 179°; C1-C2-C7-C8 -68°; C9-C10-N11-H32 179°; C14-C16-C17-O18 -109°	0.000
2	C1-C2-C4-F5 -161°; C1-C2-C7-C8 -173°; C9-C10-N11-H32 178°; C14-C16-C17-O18 -110°	0.024
3	C1-C2-C4-F5 44°; C1-C2-C7-C8 -69°; C9-C10-N11-H32 178°; C14-C16-C17-O18 -110°	0.074
4	C1-C2-C4-F5 -57°; C1-C2-C7-C8 55°; C9-C10-N11-H32 177°; C14-C16-C17-O18 100°	0.098
5	C1-C2-C4-F5 42°; C1-C2-C7-C8 51°; C9-C10-N11-H32 -165°; C14-C16-C17-O18 -113°	0.127

**CC(C)(C(F)F)[C@]12CC[C@@H](N)O[C@H]1[C@H](F)[C@@H](C=O)N2**

conformer	shape	ΔE (eV)
1	C1-C2-C4-F5 -178°; C1-C2-C7-C8 -48°; C9-C10-N11-H32 -174°; C14-C16-C17-O18 107°	0.000
2	C1-C2-C4-F5 165°; C1-C2-C7-C8 172°; C9-C10-N11-H32 57°; C14-C16-C17-O18 132°	0.038
3	C1-C2-C4-F5 180°; C1-C2-C7-C8 84°; C9-C10-N11-H32 177°; C14-C16-C17-O18 119°; C2 on C7 equatorial; N19 on C7 axial; N11 on C10 equatorial; C14 on C13 equatorial; hydrogen bond N19-H···O18 2.17 Å	0.039
4	C1-C2-C4-F5 -167°; C1-C2-C7-C8 71°; C9-C10-N11-H32 59°; C14-C16-C17-O18 -117°	0.103
5	C1-C2-C4-F5 -65°; C1-C2-C7-C8 171°; C9-C10-N11-H32 -166°; C14-C16-C17-O18 134°	0.151